**Conformers (calculated, gas phase, atoms numbered as in the SMILES, hydrogens last, ±0.004 eV)**

O=[N+]([O-])c1ccc([C@@H](Cl)CC2CCC2)cc1

| conformer | shape | energy above the lowest (eV) |
| --- | --- | --- |
| 1 | O1-N2-C4-C5 -2°; C6-C7-C8-Cl9 124°; C7-C8-C10-C11 61°; C8-C10-C11-C12 170° | 0.000 |
| 2 | O1-N2-C4-C5 -1°; C6-C7-C8-Cl9 -58°; C7-C8-C10-C11 60°; C8-C10-C11-C12 -80° | 0.009 |
| 3 | O1-N2-C4-C5 180°; C6-C7-C8-Cl9 127°; C7-C8-C10-C11 174°; C8-C10-C11-C12 -63° | 0.011 |
| 4 | O1-N2-C4-C5 179°; C6-C7-C8-Cl9 124°; C7-C8-C10-C11 62°; C8-C10-C11-C12 73° | 0.044 |
| 5 | O1-N2-C4-C5 -2°; C6-C7-C8-Cl9 159°; C7-C8-C10-C11 -57°; C8-C10-C11-C12 -175° | 0.047 |

N#CCNC(=O)Nc1ccc(C#N)cc1

| conformer | shape | energy above the lowest (eV) |
| --- | --- | --- |
| 1 | C2-C3-N4-C5 83°; C3-N4-C5-O6 11°; N4-C5-N7-C8 -178°; C5-N7-C8-C9 -13° | 0.000 |
| 2 | C2-C3-N4-C5 177°; C3-N4-C5-O6 -8°; N4-C5-N7-C8 -179°; C5-N7-C8-C9 -170° | 0.019 |
| 3 | C2-C3-N4-C5 136°; C3-N4-C5-O6 -5°; N4-C5-N7-C8 -180°; C5-N7-C8-C9 4° | 0.026 |
| 4 | C2-C3-N4-C5 165°; C3-N4-C5-O6 -8°; N4-C5-N7-C8 4°; C5-N7-C8-C9 -143° | 0.061 |